Computed conformers of O=C(O)C(F)(F)[C@@H]1CO[C@@H]1N(CSC/C=N/[C@H]1CCCS1)B(O)O (isolated molecules, atoms numbered as in the SMILES, hydrogens last, ±0.1 kcal/mol):

conformer,shape,energy above the lowest (kcal/mol)
1,O1-C2-O3-H25 -177°; O1-C2-C4-F5 163°; C2-C4-C7-C8 -74°; O9-C10-N11-C12 -35°; C10-N11-C12-S13 121°,0.00
2,O1-C2-O3-H25 -2°; O1-C2-C4-F5 99°; C2-C4-C7-C8 161°; O9-C10-N11-C12 151°; C10-N11-C12-S13 -77°; hydrogen bond O23-H···O9 1.89 Å,2.02
3,O1-C2-O3-H25 2°; O1-C2-C4-F5 -122°; C2-C4-C7-C8 54°; O9-C10-N11-C12 -24°; C10-N11-C12-S13 110°,4.05